Reaction enthalpies from bond strengths, calculated (gas phase, 298.15 K, bond dissociation enthalpies in kcal/mol, machine-learned potential, ±0.5 kcal/mol)

N#CCC(=O)OCC1CC1 + hydrogen chloride, Cl -> chlorocyclopropane, ClC1CC1 + COC(=O)CC#N; broken C-C in N#CCC(=O)OCC1CC1 100.1, Cl-H in hydrogen chloride, Cl 103.0; formed C-Cl in chlorocyclopropane, ClC1CC1 91.7, C-H in COC(=O)CC#N 100.3; ΔH 203.1 - 192.0 = 11.1 kcal/mol

N#CCC(=O)OCC=O + hydrogen, [H][H] -> N#CCC(=O)O + acetaldehyde, CC=O; broken O-C in N#CCC(=O)OCC=O 82.3, H-H in hydrogen, [H][H] 104.1; formed O-H in N#CCC(=O)O 111.3, C-H in acetaldehyde, CC=O 95.3; ΔH 186.4 - 206.6 = -20.2 kcal/mol